Computed bonds broken and formed (gas phase, 298.15 K, bond dissociation enthalpies in kcal/mol, from a machine-learned potential, ±0.5 kcal/mol)

CCCCC(C)C#N + hydrogen bromide (Br) -> CCCCC(Br)C#N + methane (C)
Broken: C-C in CCCCC(C)C#N 82.1, Br-H in hydrogen bromide (Br) 87.2
Formed: C-Br in CCCCC(Br)C#N 58.5, C-H in methane (C) 104.7
ΔH = 169.3 - 163.2 = 6.1 kcal/mol